# Tautomers, calculated (gas phase, 298.15 K, ±0.02 eV)

tautomer A: tautomer B, ΔH (A to B) (eV), ΔG (A to B) (eV), B at equilibrium (%)
CC(N)C(=O)NCS: CC(N)C(O)=NCS, 0.605, 0.618, <1
CC(N)C(=O)NCS: C=C(N)C(O)NCS, 1.158, 1.172, <1
CC(N)C(=O)NCS: CC(=N)C(O)NCS, 0.908, 0.901, <1
CC(N)C(=O)NCS: CC(N)=C(O)NCS, 1.057, 1.048, <1
CC(CCc1ccccc1)OC(=O)CCCO: CC(CCc1ccccc1)OC(O)=CCCO, 1.204, 1.166, <1
CS(=O)(=O)C(O)C(=O)OCC#N: CS(=O)(=O)C(O)=C(O)OCC#N, 0.819, 0.833, <1
CS(=O)(=O)C(O)C(=O)OCC#N: CS(=O)(=O)C(=O)C(O)OCC#N, 0.874, 0.883, <1
CC(=O)CC=CC(O)[N+](=O)[O-]: CC(O)=CC=CC(O)=[N+]([O-])O, 0.346, 0.304, <1
CC(=O)CC=CC(O)[N+](=O)[O-]: CC(O)=CC=CC(O)[N+](=O)[O-], 0.232, 0.189, <1
CC(=O)CC=CC(O)[N+](=O)[O-]: C=C(O)CC=CC(O)=[N+]([O-])O, 0.667, 0.633, <1
CC(=O)CC=CC(O)[N+](=O)[O-]: C=C(O)C=CCC(O)=[N+]([O-])O, 0.739, 0.706, <1